Calculated geometry (isolated molecules, Å, at the energy minimum)

41
C15H19N3O4
C 1.266 -1.651 0.947
C -3.912 1.727 -1.789
C -3.104 2.199 -0.745
H 4.204 -3.473 1.110
H 5.256 -2.099 -0.558
H 3.520 -0.955 -1.616
O -4.721 2.550 -2.491
O -1.429 -0.655 0.414
H -2.621 3.588 1.483
O 0.547 0.573 0.425
H 3.187 0.441 0.932
N 3.864 -0.591 -0.737
H -0.415 -1.863 2.357
C -0.433 -0.013 1.218
C 3.568 -2.740 0.608
C -4.629 -0.186 -3.128
H 4.984 -1.161 0.895
C -2.977 -0.445 -1.328
H 0.780 -2.449 0.383
C -2.235 0.146 -0.322
H 3.077 -3.267 -0.216
H 2.197 -3.051 2.238
H 2.720 1.141 -0.605
C 2.518 -2.230 1.593
C 2.841 0.196 -0.074
N -5.255 -0.661 -3.977
C 0.271 -1.109 1.979
H 2.972 -1.486 2.255
C -2.362 4.037 0.527
O -3.202 3.523 -0.508
H -4.611 3.437 -2.132
C 4.477 -1.644 0.055
H 1.183 -0.743 -1.028
H -2.894 -1.501 -1.530
C 1.464 -0.449 -0.011
H 0.802 -0.659 2.819
C -3.837 0.372 -2.071
N -2.300 1.445 -0.032
H -1.318 3.829 0.305
H -2.548 5.105 0.544
H -0.896 0.769 1.811
SMILES: COc1nc(O[C@H]2C[C@@H]3CCCNC[C@@H]3O2)cc(C#N)c1O

24
C7H14N2O
C -0.751 -0.295 -0.798
C 0.571 -1.293 1.057
H 0.919 -1.622 -1.041
H -1.423 -1.145 -0.621
C 1.801 0.217 -0.517
C -1.261 0.368 1.560
C 0.086 -0.196 2.001
C 0.645 -0.787 -0.385
O 2.748 0.191 0.251
H -2.203 1.177 -0.213
H 0.900 1.107 -2.128
H -1.560 1.192 2.208
C -1.215 0.837 0.108
N 1.731 1.081 -1.553
H -0.651 -0.676 -2.810
H 0.012 -0.589 3.016
H 2.479 1.742 -1.656
H -0.119 -2.140 1.093
H 0.830 0.602 2.022
H -0.532 1.684 0.005
H -1.727 0.476 -2.419
H -2.029 -0.406 1.658
H 1.552 -1.646 1.364
N -0.803 0.123 -2.205
SMILES: NC(=O)[C@H]1CCCC[C@H]1N

50
C15H27N3O4Si
H 5.363 2.720 2.170
H -1.452 -0.439 1.900
N -0.764 -0.717 -2.371
H 3.586 -0.129 1.813
C 0.901 1.481 2.923
H 0.367 0.608 3.300
C -1.354 -0.867 -1.061
H -2.218 -0.197 -0.928
C 0.692 1.080 -1.477
C -2.005 -2.185 0.687
H 0.540 -1.183 -0.249
H 1.879 3.505 0.535
H -1.839 -5.631 1.222
Si 1.586 1.163 1.224
H 3.046 -0.563 0.196
C -0.958 -1.182 1.281
O 4.781 2.429 1.457
C 2.574 2.676 0.656
H 0.211 2.325 2.923
C 2.703 -0.328 1.204
C -1.648 -1.155 -3.458
N -1.814 -2.216 -0.772
H -0.217 -1.704 1.886
H -1.326 3.692 0.210
H -1.195 1.366 -2.463
H -3.538 -0.881 -2.741
H -1.883 -4.753 -0.402
C 3.598 3.057 1.666
H -1.035 -2.840 -0.979
H -2.998 -1.764 0.866
H -1.754 -2.233 -3.375
H 1.582 0.459 -1.609
C 0.166 0.886 -0.033
H 2.203 -1.209 1.607
H 3.053 2.449 -0.296
O 3.429 3.798 2.601
C -1.880 -4.699 0.678
C -0.925 1.870 0.283
H 0.096 0.783 -3.520
H -1.975 -3.530 2.407
N -2.983 -0.599 -3.537
H -1.123 -0.934 -4.387
H 1.708 1.719 3.617
O -1.977 1.638 0.825
O -0.587 3.137 -0.069
H 0.977 2.117 -1.647
H -2.982 0.410 -3.586
C -1.951 -3.536 1.323
C -0.339 0.672 -2.526
C -0.323 -0.567 0.026
SMILES: C=C[C@H]1C[C@H]2[C@H](N1)N(CN)CC[C@]2(C(=O)O)[Si](C)(C)CC(=O)O

50
C15H27N3O4Si
C -2.893 1.619 2.326
H 0.126 0.695 -2.896
H 0.496 -2.149 -1.924
C -1.944 1.664 1.172
O 2.518 2.502 0.692
C -0.577 0.996 1.368
H -3.337 1.209 4.338
H 1.560 -1.442 2.981
H 1.667 -0.863 -2.066
H 3.198 -0.775 2.841
H -3.895 1.970 2.108
C 2.902 -2.612 0.193
C 3.281 0.376 -0.132
H 2.293 -3.425 0.585
O 4.392 1.620 1.534
H 4.281 -0.045 -0.229
N -2.528 1.014 -0.015
C -2.649 0.305 -2.883
H -0.700 0.090 1.965
H 4.308 2.427 2.056
H 2.996 -2.740 -0.886
H 3.902 -2.694 0.624
H -3.476 0.675 -2.276
C -0.306 -0.283 -2.641
C -1.389 0.925 -0.921
O -1.630 -2.075 -0.194
H -0.506 -0.816 -3.567
H -1.605 0.849 3.816
O -0.113 -2.487 1.357
H -2.784 0.067 0.261
H 1.804 0.296 2.758
H 0.661 1.343 -0.370
H -3.484 -0.524 -4.546
N -1.586 -0.080 -1.955
N -2.973 -0.826 -3.729
H -2.305 1.126 -3.526
Si 2.149 -0.968 0.641
C -0.117 0.644 -0.062
H -1.788 2.713 0.898
H -1.735 -1.442 -0.962
C 2.170 -0.693 2.482
H 2.911 0.646 -1.121
C 3.331 1.607 0.697
C -0.450 -1.849 0.385
H -1.271 1.915 -1.389
C -2.593 1.203 3.555
C 0.458 -0.784 -0.234
H 0.136 1.644 1.874
C 0.645 -1.082 -1.752
H -3.554 -1.487 -3.232
SMILES: C=C[C@H]1C[C@@H]2[C@H](N1)N(CN)CC[C@@]2(C(=O)O)[Si](C)(C)CC(=O)O